## Isomers (calculated, gas phase, 298.15 K, ±1.7 kJ/mol)

### C7H11N3

{"isomer": "CC(C)c1ncc(N)cn1", "relative_enthalpy_kj_per_mol": 0}
{"isomer": "CN(C)c1cncc(N)c1", "relative_enthalpy_kj_per_mol": 61}
{"isomer": "C1CCc2nn[nH]c2CC1", "relative_enthalpy_kj_per_mol": 75}

### C6H3BrN2

{"isomer": "N#Cc1ccc(Br)nc1", "relative_enthalpy_kj_per_mol": 0}
{"isomer": "N#Cc1cccc(Br)n1", "relative_enthalpy_kj_per_mol": 5}
{"isomer": "N#Cc1cncc(Br)c1", "relative_enthalpy_kj_per_mol": 8}
{"isomer": "N#Cc1cnccc1Br", "relative_enthalpy_kj_per_mol": 9}
{"isomer": "N#Cc1ccc(Br)cn1", "relative_enthalpy_kj_per_mol": 10}
{"isomer": "N#Cc1ccncc1Br", "relative_enthalpy_kj_per_mol": 14}
{"isomer": "N#Cc1ncccc1Br", "relative_enthalpy_kj_per_mol": 15}
{"isomer": "C#Cc1cnc(Br)nc1", "relative_enthalpy_kj_per_mol": 151}
{"isomer": "C#Cc1ccnc(Br)n1", "relative_enthalpy_kj_per_mol": 155}
{"isomer": "C#Cc1nccc(Br)n1", "relative_enthalpy_kj_per_mol": 156}
{"isomer": "C#Cc1cnc(Br)cn1", "relative_enthalpy_kj_per_mol": 170}
{"isomer": "C#Cc1ccc(Br)nn1", "relative_enthalpy_kj_per_mol": 249}

### C11H12BrNO

{"isomer": "C=C[C@H](Br)OC/C=C/c1ccncc1", "relative_enthalpy_kj_per_mol": 0}
{"isomer": "C=C[C@H](Br)OC/C=C\\c1ccncc1", "relative_enthalpy_kj_per_mol": 9}